Relaxed molecules: calculated positions (nm); atoms in the order of the SMILES, hydrogens last

26
C13H11NO
C -0.1534 0.0656 -0.0760
C -0.1876 0.0738 0.0497
C -0.1229 0.1703 0.1465
C -0.0491 0.0988 0.2538
C 0.0826 0.0841 0.2826
C 0.0898 -0.0011 0.3976
C -0.0382 -0.0317 0.4294
O -0.1247 0.0283 0.3428
C -0.1131 0.0567 -0.2008
C -0.0033 -0.0304 -0.2450
C 0.0324 -0.0356 -0.3794
C 0.1370 -0.1181 -0.4188
N 0.2071 -0.1947 -0.3350
C 0.1720 -0.1892 -0.2059
C 0.0696 -0.1102 -0.1564
H -0.2637 0.0074 0.0891
H -0.0531 0.2346 0.0932
H -0.1996 0.2338 0.1911
H 0.1644 0.1286 0.2285
H 0.1779 -0.0345 0.4493
H -0.0830 -0.0913 0.5066
H -0.1627 0.1159 -0.2769
H -0.0202 0.0240 -0.4528
H 0.1659 -0.1231 -0.5231
H 0.2295 -0.2517 -0.1387
H 0.0466 -0.1102 -0.0507

Bonds of each atom but hydrogen, with their lengths:
C1: C2 0.1305, C9 0.1314
C2: C1 0.1305, C3 0.1512, H16 0.1084
C3: C2 0.1512, C4 0.1486, H17 0.1088, H18 0.1091
C4: C3 0.1486, C5 0.1356, O8 0.1364
C5: C4 0.1356, C6 0.1433, H19 0.1077
C6: C5 0.1433, C7 0.1354, H20 0.1075
C7: C6 0.1354, O8 0.1363, H21 0.1073
O8: C4 0.1364, C7 0.1363
C9: C1 0.1314, C10 0.1470, H22 0.1084
C10: C9 0.1470, C11 0.1392, C15 0.1398
C11: C10 0.1392, C12 0.1389, H23 0.1082
C12: C11 0.1389, N13 0.1334, H24 0.1083
N13: C12 0.1334, C14 0.1339
C14: N13 0.1339, C15 0.1385, H25 0.1083
C15: C10 0.1398, C14 0.1385, H26 0.1082

Double bonds: C1=C2, C1=C9
Aromatic bonds: C4:C5, C4:O8, C5:C6, C6:C7, C7:O8, C10:C11, C10:C15, C11:C12, C12:N13, N13:C14, C14:C15

SMILES: C(=CCc1ccco1)=Cc1ccncc1

---

25
C11H11NO2
C 0.1456 -0.3798 0.1730
O 0.0159 -0.3243 0.1614
C 0.0036 -0.2121 0.0859
C -0.1254 -0.1598 0.0757
C -0.1480 -0.0456 0.0010
C -0.0433 0.0193 -0.0655
C -0.0686 0.1457 -0.1425
C -0.0575 0.2705 -0.0540
C 0.0785 0.2908 -0.0036
N 0.1869 0.3092 0.0323
C -0.1038 0.3979 -0.1245
O -0.1671 0.3964 -0.2267
C 0.0843 -0.0343 -0.0544
C 0.1090 -0.1493 0.0204
H 0.1844 -0.4097 0.0755
H 0.1351 -0.4674 0.2361
H 0.2146 -0.3093 0.2195
H -0.2062 -0.2104 0.1267
H -0.2487 -0.0065 -0.0069
H 0.0017 0.1555 -0.2252
H -0.1687 0.1456 -0.1855
H -0.1225 0.2590 0.0336
H -0.0771 0.4923 -0.0743
H 0.1672 0.0143 -0.1044
H 0.2096 -0.1878 0.0264

Bonds of each atom but hydrogen, with their lengths:
C1: O2 0.1416, H15 0.1091, H16 0.1085, H17 0.1091
O2: C1 0.1416, C3 0.1358
C3: O2 0.1358, C4 0.1396, C14 0.1391
C4: C3 0.1396, C5 0.1383, H18 0.1081
C5: C4 0.1383, C6 0.1400, H19 0.1083
C6: C5 0.1400, C7 0.1502, C13 0.1388
C7: C6 0.1502, C8 0.1534, H20 0.1090, H21 0.1089
C8: C7 0.1534, C9 0.1465, C11 0.1528, H22 0.1097
C9: C8 0.1465, N10 0.1157
N10: C9 0.1157
C11: C8 0.1528, O12 0.1202, H23 0.1102
O12: C11 0.1202
C13: C6 0.1388, C14 0.1394, H24 0.1083
C14: C3 0.1391, C13 0.1394, H25 0.1079

Double bond: C11=O12
Triple bond: C9#N10
Aromatic bonds: C3:C4, C3:C14, C4:C5, C5:C6, C6:C13, C13:C14

C8 [C@@H]: H22, C9, C11 clockwise seen from C7

SMILES: COc1ccc(C[C@@H](C#N)C=O)cc1

---

24
C11H10O3
C -0.1243 0.5877 0.1492
C -0.0776 0.4777 0.1338
C -0.0225 0.3445 0.1102
C -0.0508 0.2997 -0.0326
O 0.0137 0.1746 -0.0598
C -0.0512 0.0651 -0.0153
O -0.1563 0.0693 0.0443
C 0.0234 -0.0571 -0.0495
C -0.0256 -0.1764 -0.0131
C 0.0369 -0.3028 -0.0400
C -0.0007 -0.4306 -0.0099
C 0.1011 -0.5160 -0.0617
C 0.1928 -0.4340 -0.1189
O 0.1556 -0.3041 -0.1070
H -0.1653 0.6844 0.1644
H 0.0853 0.3458 0.1266
H -0.0666 0.2733 0.1796
H -0.0084 0.3696 -0.1040
H -0.1579 0.2901 -0.0491
H 0.1164 -0.0466 -0.1033
H -0.1194 -0.1797 0.0408
H -0.0902 -0.4590 0.0425
H 0.1058 -0.6233 -0.0568
H 0.2855 -0.4517 -0.1700

Bonds of each atom but hydrogen, with their lengths:
C1: C2 0.1205, H15 0.1061
C2: C1 0.1205, C3 0.1461
C3: C2 0.1461, C4 0.1523, H16 0.1090, H17 0.1088
C4: C3 0.1523, O5 0.1434, H18 0.1085, H19 0.1088
O5: C4 0.1434, C6 0.1348
C6: O5 0.1348, O7 0.1209, C8 0.1472
O7: C6 0.1209
C8: C6 0.1472, C9 0.1340, H20 0.1080
C9: C8 0.1340, C10 0.1436, H21 0.1082
C10: C9 0.1436, C11 0.1366, O14 0.1363
C11: C10 0.1366, C12 0.1426, H22 0.1075
C12: C11 0.1426, C13 0.1357, H23 0.1075
C13: C12 0.1357, O14 0.1356, H24 0.1073
O14: C10 0.1363, C13 0.1356

Double bonds: C6=O7, C8=C9
Triple bond: C1#C2
Aromatic bonds: C10:C11, C10:O14, C11:C12, C12:C13, C13:O14

C8=C9 E: C6 and C10 on opposite sides

SMILES: C#CCCOC(=O)/C=C/c1ccco1

---

13
C4H7NO
C 0.1538 -0.0386 0.1651
O 0.0219 -0.0908 0.1649
C -0.0540 -0.0574 0.0594
C -0.0204 0.0197 -0.0452
C -0.1170 0.0443 -0.1504
N -0.0881 0.1176 -0.2513
H 0.2007 -0.0752 0.2557
H 0.2090 -0.0738 0.0778
H 0.1521 0.0704 0.1654
H -0.1523 -0.1020 0.0670
H 0.0767 0.0656 -0.0558
H -0.2148 -0.0032 -0.1381
H -0.1676 0.1236 -0.3144

Bonds of each atom but hydrogen, with their lengths:
C1: O2 0.1419, H7 0.1084, H8 0.1091, H9 0.1090
O2: C1 0.1419, C3 0.1342
C3: O2 0.1342, C4 0.1342, H10 0.1082
C4: C3 0.1342, C5 0.1449, H11 0.1079
C5: C4 0.1449, N6 0.1280, H12 0.1094
N6: C5 0.1280, H13 0.1017

Double bonds: C3=C4, C5=N6

C3=C4 E: O2 and C5 on opposite sides

SMILES: CO/C=C/C=N